Relaxed molecules: computed positions (Å); atoms in no particular order

atom  x (Å)   y (Å)   z (Å)
Cl1   -5.224  -0.191  1.643
C2    -4.748  0.509   0.143
C3    2.723   0.365   -1.356
C4    3.367   -0.766  0.660
O5    -0.219  -0.348  0.750
C6    2.042   -0.803  1.067
C7    1.385   0.337   -0.965
H8    4.748   -0.153  -0.870
H9    0.614   0.759   -1.587
C10   3.715   -0.182  -0.554
H11   2.982   0.822   -2.300
H12   -2.460  -0.408  1.414
H13   -3.292  1.032   -1.240
H14   1.753   -1.254  2.005
C15   1.063   -0.252  0.248
H16   -5.574  0.897   -0.430
N17   -1.181  0.195   -0.091
C18   -3.482  0.570   -0.281
C19   -2.340  0.066   0.446
H20   4.129   -1.194  1.297

SMILES: Cl/C=C\C=N\Oc1ccccc1

atom  x (Å)   y (Å)   z (Å)
H1    -1.138  -1.262  1.750
H2    0.100   -3.404  2.447
H3    0.525   1.707   -2.119
O4    -0.527  -0.773  -1.951
H5    1.243   -1.964  0.006
H6    -0.873  4.189   -1.637
C7    -0.626  -1.339  0.789
C8    0.759   -1.950  0.986
O9    -0.567  2.456   -0.544
H10   -1.218  -1.981  0.135
C11   -0.528  0.144   -1.142
N12   -1.458  1.891   -2.640
C13   -0.219  3.793   -0.864
H14   0.817   3.844   -1.206
H15   -1.269  1.341   -3.468
H16   1.136   -1.093  2.934
H17   1.704   -0.089  1.594
N18   -0.592  -0.020  0.190
C19   0.617   -3.380  1.485
H20   2.597   -1.536  2.053
C21   -0.456  1.589   -1.643
H22   1.592   -3.844  1.622
H23   -2.368  1.602   -2.301
C24   1.597   -1.116  1.944
H25   -0.572  0.813   0.751
H26   -0.325  4.372   0.048
H27   0.049   -3.989  0.781

SMILES: CO[C@H](N)C(=O)NCC(C)C

atom  x (Å)   y (Å)   z (Å)
C1    0.508   -0.469  0.682
C2    0.961   0.693   -0.033
C3    -0.899  -0.969  0.346
H4    2.764   2.653   -1.811
H5    -2.932  -1.906  0.016
O6    -1.596  -0.401  -0.461
H7    1.830   3.693   -0.736
C8    1.322   1.664   -0.655
H9    -1.324  -2.009  2.144
H10   1.087   3.058   -2.209
O11   1.165   -1.063  1.511
O12   -2.654  -2.563  0.665
H13   -0.649  -3.008  0.871
C14   1.774   2.831   -1.398
C15   -1.364  -2.204  1.069

SMILES: CC#CC(=O)C(=O)CO